Effects of one substituent (computed, gas phase, 298.15 K, ±0.6 kcal/mol):

Bond dissociation enthalpy:

substituent	molecule	product	bond dissociation enthalpy (kcal/mol)
isopropyl	CC(C)c1cc(F)on1	CC(C)c1[c]c(F)on1 + [H]	122.4
aminomethyl	NCc1cc(F)on1	NCc1[c]c(F)on1 + [H]	123.0
methoxy	COc1cc(F)on1	COc1[c]c(F)on1 + [H]	123.9
hydroxy	Oc1cc(F)on1	Oc1[c]c(F)on1 + [H]	124.0
chloro	Fc1cc(Cl)no1	Fc1[c]c(Cl)no1 + [H]	124.3
trifluoromethyl	Fc1cc(C(F)(F)F)no1	Fc1[c]c(C(F)(F)F)no1 + [H]	124.5
fluoro	Fc1cc(F)on1	Fc1[c]c(F)on1 + [H]	124.5
formyl	O=Cc1cc(F)on1	O=Cc1[c]c(F)on1 + [H]	124.6

substituent	molecule	product	bond dissociation enthalpy (kcal/mol)
methoxy	COCCCCCCO	COCCCC[CH]CO + [H]	97.9
phenyl	OCCCCCCc1ccccc1	OC[CH]CCCCc1ccccc1 + [H]	98.3
carbamoyl	NC(=O)CCCCCCO	NC(=O)CCCC[CH]CO + [H]	98.6
amino	NCCCCCCO	NCCCC[CH]CO + [H]	98.8
aminomethyl	NCCCCCCCO	NCCCCC[CH]CO + [H]	99.3
hydroxymethyl	OCCCCCCCO	OC[CH]CCCCCO + [H]	99.5
methylthio	CSCCCCCCO	CSCCCC[CH]CO + [H]	99.7
trifluoromethyl	OCCCCCCC(F)(F)F	OC[CH]CCCCC(F)(F)F + [H]	99.8

Oxime formation with NO:

substituent	molecule	product	reaction enthalpy (kcal/mol)
nitro	CN(C)C(CC=O)C[N+](=O)[O-]	CN(C)C(CC=NO)C[N+](=O)[O-] + O	-13.6
4-methylphenyl	Cc1ccc(CC(CC=O)N(C)C)cc1	Cc1ccc(CC(CC=NO)N(C)C)cc1 + O	-13.2
cyano	CN(C)C(CC#N)CC=O	CN(C)C(CC#N)CC=NO + O	-13.0
acetamido	CC(=O)NCC(CC=O)N(C)C	CC(=O)NCC(CC=NO)N(C)C + O	-13.0
H	CC(CC=O)N(C)C	CC(CC=NO)N(C)C + O	-12.6
4-pyridyl	CN(C)C(CC=O)Cc1ccncc1	CN(C)C(CC=NO)Cc1ccncc1 + O	-11.9